## Conformers, calculated (isolated molecules, atoms numbered as in the SMILES, hydrogens last, from a machine-learned potential, ±0.1 kcal/mol)

### CC(C)[C@@H]1N[C@@H]1Oc1ccccc1

conformer  shape                                                   ΔE (kcal/mol)
1          C1-C2-C4-N5 -80°; N5-C6-O7-C8 81°; C6-O7-C8-C9 170°     0.00
2          C1-C2-C4-N5 163°; N5-C6-O7-C8 -164°; C6-O7-C8-C9 -174°  0.15
3          C1-C2-C4-N5 22°; N5-C6-O7-C8 81°; C6-O7-C8-C9 172°      1.67
4          C1-C2-C4-N5 14°; N5-C6-O7-C8 82°; C6-O7-C8-C9 -7°       2.08
5          C1-C2-C4-N5 18°; N5-C6-O7-C8 80°; C6-O7-C8-C9 170°      2.38

### CC(C)[C@@H]1N[C@H]1Oc1ccccc1

conformer  shape                                                  ΔE (kcal/mol)
1          C1-C2-C4-N5 -77°; N5-C6-O7-C8 -83°; C6-O7-C8-C9 -170°  0.00
2          C1-C2-C4-N5 -76°; N5-C6-O7-C8 -83°; C6-O7-C8-C9 -172°  0.78
3          C1-C2-C4-N5 39°; N5-C6-O7-C8 -82°; C6-O7-C8-C9 -173°   0.91
4          C1-C2-C4-N5 48°; N5-C6-O7-C8 157°; C6-O7-C8-C9 -6°     1.45
5          C1-C2-C4-N5 49°; N5-C6-O7-C8 161°; C6-O7-C8-C9 -4°     1.69

### CC(C)[C@@H]1N[C@@H]1[Si](C)(C)C

conformer  shape                                 ΔE (kcal/mol)
1          C1-C2-C4-N5 -73°; N5-C6-Si7-C8 99°    0.00
2          C1-C2-C4-N5 -71°; N5-C6-Si7-C8 -133°  0.05
3          C1-C2-C4-N5 -69°; N5-C6-Si7-C8 108°   0.79
4          C1-C2-C4-N5 160°; N5-C6-Si7-C8 -130°  3.74

### CC(C)[C@@H]1N[C@H]1[Si](C)(C)C

conformer  shape                                ΔE (kcal/mol)
1          C1-C2-C4-N5 155°; N5-C6-Si7-C8 151°  0.00
2          C1-C2-C4-N5 159°; N5-C6-Si7-C8 166°  0.52
3          C1-C2-C4-N5 39°; N5-C6-Si7-C8 -93°   1.02
4          C1-C2-C4-N5 32°; N5-C6-Si7-C8 165°   1.98
5          C1-C2-C4-N5 -76°; N5-C6-Si7-C8 47°   2.20

### CC(C)[C@@H]1N[C@@H]1c1ccccc1

conformer  shape                                ΔE (kcal/mol)
1          C1-C2-C4-N5 158°; N5-C6-C7-C8 -175°  0.00
2          C1-C2-C4-N5 162°; N5-C6-C7-C8 -167°  2.54
3          C1-C2-C4-N5 157°; N5-C6-C7-C8 -160°  3.16

### CC(C)[C@@H]1N[C@@H]1c1cccs1

conformer  shape                               ΔE (kcal/mol)
1          C1-C2-C4-N5 166°; N5-C6-C7-C8 24°   0.00
2          C1-C2-C4-N5 17°; N5-C6-C7-C8 41°    2.94
3          C1-C2-C4-N5 162°; N5-C6-C7-C8 28°   3.08
4          C1-C2-C4-N5 13°; N5-C6-C7-C8 -136°  3.29